Torsional profiles (calculated, isolated molecules, the rest relaxed at each angle, atoms numbered as in the SMILES, hydrogens last, ±0.004 eV):

CC(=C=O)C(C)C

C1-C2-C5-C6 angle (degrees): torsional energy (eV)
0: 0.136
15: 0.107
30: 0.058
45: 0.017
60: 0.000
75: 0.008
90: 0.038
105: 0.070
120: 0.081
135: 0.060
150: 0.026
165: 0.003
180: 0.002
195: 0.003
210: 0.026
225: 0.060
240: 0.081
255: 0.070
270: 0.038
285: 0.008
300: 0.000
315: 0.017
330: 0.058
345: 0.107

C1=C[C@@H](Cc2ccccc2)C1

C2-C3-C4-C5 angle (degrees): torsional energy (eV)
0: 0.186
15: 0.128
30: 0.065
45: 0.031
60: 0.036
75: 0.077
90: 0.141
105: 0.193
120: 0.190
135: 0.127
150: 0.051
165: 0.004
180: 0.010
195: 0.063
210: 0.135
225: 0.186
240: 0.180
255: 0.118
270: 0.042
285: 0.000
300: 0.008
315: 0.061
330: 0.135
345: 0.189

FC(F)c1ccccc1

F1-C2-C4-C5 angle (degrees): torsional energy (eV)
0: 0.011
15: 0.008
30: 0.005
45: 0.001
60: 0.000
75: 0.002
90: 0.006
105: 0.002
120: 0.000
135: 0.001
150: 0.005
165: 0.007
180: 0.011
195: 0.007
210: 0.005
225: 0.001
240: 0.000
255: 0.002
270: 0.006
285: 0.002
300: 0.000
315: 0.001
330: 0.005
345: 0.008